## Geometry and vibrations, calculated (gas phase, Å, at the energy minimum)

### CP(C)[C@]1(F)CO[C@H](C(N)=O)[C@@](OCc2nnn[nH]2)([N+](=O)[O-])C1, C10H16FN6O5P

Harmonic vibrations (cm^-1): 23, 45, 50, 56, 73, 84, 95, 118, 121, 141, 158, 169, 190, 196, 203, 227, 234, 250, 258, 276, 290, 300, 316, 338, 344, 368, 382, 398, 420, 436, 486, 516, 539, 558, 607, 616, 673, 675, 693, 724, 724, 733, 747, 779, 811, 836, 838, 854, 878, 880, 909, 939, 946, 965, 974, 985, 1001, 1018, 1045, 1053, 1085, 1090, 1108, 1111, 1132, 1159, 1174, 1189, 1264, 1271, 1292, 1305, 1317, 1322, 1333, 1344, 1351, 1368, 1379, 1389, 1402, 1411, 1414, 1460, 1470, 1472, 1480, 1481, 1487, 1494, 1509, 1600, 1616, 1624, 1756, 3016, 3038, 3040, 3076, 3087, 3111, 3127, 3128, 3134, 3135, 3138, 3139, 3144, 3444, 3596, 3735
Zero-point energy: 184.9 kcal/mol
Entropy at 298.15 K (vibrations below 60 cm^-1 counted as 60): 654.7 J/(mol K)
Rotational constants (GHz): 0.292, 0.220, 0.189

39
CP(C)[C@]1(F)CO[C@H](C(N)=O)[C@@](OCc2nnn[nH]2)([N+](=O)[O-])C1
C -0.8677 -0.3267 -1.1407
C 1.0461 -0.9191 0.3964
N -2.0409 2.6642 0.2504
N -1.3134 -1.7991 -1.3921
H -0.2333 -0.2502 -3.1688
H 1.0970 -1.2729 4.1458
C 3.1565 -1.7389 2.0679
H 3.9610 -1.4914 1.3773
H -0.2521 -0.5914 3.2510
C 0.1775 0.0149 -2.1961
H -1.3633 2.7826 -0.5002
H 2.8341 -1.2005 -0.7564
H 2.2738 0.4855 -0.6596
C 0.5703 1.5049 -2.2456
O -1.9961 0.4320 -1.4268
C 0.6347 -1.2163 3.1606
C -2.8488 1.6249 0.4804
H 2.7629 -2.7268 1.8340
H -1.0029 -0.6224 0.9912
N -2.1186 3.4991 1.3001
H -3.9550 0.6462 -1.0437
P 1.8503 -0.4511 2.0213
N 1.6112 1.7173 -3.0716
F 0.8223 -2.2995 0.3193
C -3.0492 0.4884 -0.4627
H 2.1073 0.9435 -3.4742
C 1.9572 -0.5588 -0.7605
N -3.4437 1.7941 1.6385
H 0.3515 -2.2183 2.8410
O 0.0236 2.4085 -1.6347
H 1.9712 2.6501 -3.1603
H -0.1558 0.8461 0.4709
H 3.5789 -1.7497 3.0721
O 1.3322 -0.7778 -2.0223
N -2.9677 2.9771 2.1184
O -1.9273 -2.3282 -0.4792
C -0.3031 -0.2150 0.2654
O -1.1269 -2.2802 -2.4922
H -3.1538 -0.4453 0.0855

### CP(C)[C@]1(F)CO[C@@H](C(N)=O)[C@](OCc2nnn[nH]2)([N+](=O)[O-])C1, C10H16FN6O5P

Harmonic vibrations (cm^-1): 27, 36, 40, 52, 59, 79, 87, 99, 120, 140, 160, 172, 175, 190, 212, 221, 225, 247, 257, 266, 281, 292, 312, 345, 355, 361, 393, 399, 428, 456, 490, 490, 538, 548, 578, 626, 669, 684, 689, 721, 726, 734, 747, 762, 782, 826, 833, 851, 877, 890, 900, 920, 952, 965, 978, 1000, 1027, 1038, 1052, 1058, 1076, 1088, 1110, 1114, 1117, 1155, 1190, 1209, 1244, 1259, 1276, 1311, 1327, 1328, 1336, 1346, 1356, 1365, 1370, 1393, 1402, 1412, 1432, 1464, 1470, 1476, 1479, 1481, 1484, 1491, 1504, 1604, 1615, 1626, 1763, 3025, 3035, 3038, 3039, 3066, 3078, 3121, 3122, 3122, 3128, 3133, 3138, 3143, 3554, 3598, 3736
Zero-point energy: 184.7 kcal/mol
Entropy at 298.15 K (vibrations below 60 cm^-1 counted as 60): 661.6 J/(mol K)
Rotational constants (GHz): 0.415, 0.160, 0.147

39
CP(C)[C@]1(F)CO[C@@H](C(N)=O)[C@](OCc2nnn[nH]2)([N+](=O)[O-])C1
O -0.6771 1.3238 3.1510
H 3.3859 -0.1361 -3.1174
C 1.9641 0.3898 -0.6390
H 2.7054 -0.2277 -0.1219
H -2.6194 0.3710 -1.1941
P 1.5879 -1.7472 -2.5530
H -0.7434 -1.7123 -0.7589
C 2.5654 -0.6330 -3.6341
C 0.1181 1.6666 2.2923
N -4.9117 1.0938 0.1141
H 1.4293 0.0102 1.9117
C -2.6147 0.1132 -0.1369
H 0.7036 -1.9849 0.2118
O -1.4098 0.5837 0.4640
N -5.5467 1.7498 1.1255
H 0.1441 3.6498 2.6656
C 0.0953 -1.2181 -0.2685
H 2.5458 -3.0917 -0.7483
H 1.9027 0.1126 -4.0701
C -3.7138 0.8220 0.5733
H -2.8204 1.2669 2.4521
H -2.7316 -0.9623 -0.0214
C 0.9385 -0.5005 -1.3083
C -0.4064 -0.2734 0.8219
H 2.4602 1.0145 -1.3760
N 0.5519 2.9211 2.1085
N -4.7712 1.8818 2.1480
H 3.7114 -1.8500 -1.2640
C 2.9447 -2.5461 -1.6026
O -2.0302 -1.2232 2.2764
H 3.4139 -3.2773 -2.2604
O 1.3575 1.2844 0.2809
H 1.1053 3.1425 1.3014
H 2.9797 -1.2298 -4.4457
C 0.7213 0.6268 1.3482
N -3.6091 1.2998 1.8183
O 0.0313 -1.8528 2.5159
N -0.8499 -1.1887 1.9959
F 0.0921 0.3307 -2.0563

### CP(C)[C@]1(F)CO[C@@H](C(N)=O)[C@@](OCc2nnn[nH]2)([N+](=O)[O-])C1, C10H16FN6O5P

Harmonic vibrations (cm^-1): 38, 40, 47, 63, 78, 83, 92, 102, 127, 137, 146, 175, 192, 193, 202, 210, 225, 236, 246, 251, 276, 284, 328, 336, 350, 382, 406, 418, 427, 444, 475, 518, 537, 558, 585, 607, 647, 692, 694, 727, 730, 735, 763, 790, 799, 829, 836, 860, 872, 883, 910, 928, 961, 974, 979, 1004, 1006, 1020, 1048, 1060, 1083, 1087, 1118, 1129, 1142, 1159, 1183, 1198, 1223, 1249, 1288, 1304, 1310, 1321, 1336, 1337, 1348, 1354, 1369, 1390, 1410, 1432, 1438, 1463, 1470, 1472, 1480, 1485, 1486, 1490, 1503, 1600, 1617, 1618, 1753, 2996, 3018, 3039, 3041, 3070, 3084, 3127, 3129, 3134, 3136, 3138, 3142, 3145, 3581, 3598, 3736
Zero-point energy: 184.9 kcal/mol
Entropy at 298.15 K (vibrations below 60 cm^-1 counted as 60): 658.9 J/(mol K)
Rotational constants (GHz): 0.440, 0.148, 0.132

39
CP(C)[C@]1(F)CO[C@@H](C(N)=O)[C@@](OCc2nnn[nH]2)([N+](=O)[O-])C1
N -1.1609 -5.8992 0.9554
H -0.9379 0.4397 4.4995
H -2.2484 -1.8802 1.2550
C -0.3416 -0.3747 2.7595
N -1.8320 0.2674 0.1168
N -0.5966 -5.4191 2.0152
H 2.6740 4.0121 -1.3253
O 0.6154 1.3648 1.4345
H 1.6781 2.8075 0.5277
H 1.0843 4.1467 -2.1163
H 2.4228 1.1907 0.4381
H 1.2354 -0.6066 1.3879
H 0.6900 0.6992 -3.9966
O -2.2359 0.7861 1.1442
H -0.0599 2.2602 -3.5811
F -0.2933 2.3441 -1.0282
H -0.3139 1.5707 3.3275
O -2.4540 0.1684 -0.9237
C 1.4819 1.7488 0.3807
H 1.2053 -0.5937 -1.1436
H -2.4994 -2.4774 -0.4089
H -0.4341 -3.4522 2.6681
H 1.3658 2.1893 -4.6374
H -0.2754 -0.0653 -1.9458
P 2.0358 1.8921 -2.3508
C 0.3139 -0.0102 1.4317
C -1.8004 -2.4177 0.4221
C 2.0829 3.7190 -2.1915
O -0.6434 -1.5350 3.0074
C 0.8817 1.7457 -3.7679
C -1.4351 -3.7902 0.8441
C 0.3481 0.0772 -1.0661
N -1.6948 -4.9050 0.1981
O -0.5977 -1.7686 -0.0256
C 0.8358 1.5117 -0.9687
N -0.4653 0.6273 3.6341
C -0.4462 -0.3984 0.1458
N -0.7635 -4.0936 1.9601
H 2.5784 4.1183 -3.0759